Bonds broken and formed, computed (isolated molecules, 298.15 K, bond dissociation enthalpies in kJ/mol, from a machine-learned potential, ±2 kJ/mol)

OCCCCCS + chloromethane, CCl → methane, C + OCCCC(Cl)CS: ΔH -35 kJ/mol
  broken: H-C in OCCCCCS 398, C-Cl in chloromethane, CCl 350
  formed: H-C in methane, C 438, C-Cl in OCCCC(Cl)CS 345